Isomers (computed, isolated molecules, 298.15 K):

C13H26N4 (±0.3 kcal/mol):

isomer: enthalpy above the lowest of these (kcal/mol)
C1C[C@@H]2CNCC[C@H]2N(C[C@@H]2CCNCN2)C1: 4.2
C1C[C@@H]2CNCC[C@H]2N(C[C@H]2CCNCN2)C1: 4.9
C1C[C@@H]2CNCC[C@@H]2N(C[C@H]2CCNCN2)C1: 3.2
C1C[C@@H]2CNCC[C@@H]2N(C[C@@H]2CCNCN2)C1: 0.0

C7H11NO3 (±0.2 kcal/mol):

CC[C@@H]1C(=O)N[C@@H]1OC(C)=O: 0.4
CC[C@@H]1C(=O)N[C@H]1OC(C)=O: 0.0

C4H9NO2 (±0.17 kcal/mol):

CO[C@@H]1C[N@]1CO: 1.3
CO[C@@H]1C[N@@]1CO: 0.0

C4H6FNO2 (±0.4 kcal/mol):

O=C1N[C@@H](O)[C@H]1CF: 0.0
COC(=O)[C@@H]1C[N@@]1F: 59.5

C8H7F2NO2 (±0.6 kcal/mol):

O=C(Cc1ccco1)/N=C/C(F)F: 0.0
O=[N+]([O-])c1ccc(CC(F)F)cc1: 28.1

C14H16O2 (±0.3 kcal/mol):

CC(=O)C/C=C\C(=O)Cc1ccc(C)cc1: 0.4
CC(=O)C/C=C/C(=O)Cc1ccc(C)cc1: 0.0

C10H16N2O2 (±0.2 kcal/mol):

C=C[C@@H](N/C=C/CC(C)=O)NC(C)=O: 0.0
C=C[C@@H](N/C=C\CC(C)=O)NC(C)=O: 0.1

C17H19N7 (±0.3 kcal/mol):

C(=N\c1[nH]nc2ccncc12)/c1cc(CC2CCCCC2)nnn1: 0.0
C(=N/c1[nH]nc2ccncc12)/c1cc(CC2CCCCC2)nnn1: 3.7